Computed enthalpies of homolysis of COC(=O)COC(C)=S (gas phase, 298.15 K, ±2 kJ/mol)

bond	radicals formed	enthalpy of homolysis (kJ/mol)
C-O	[CH2]C(=O)OC + CC([O])=S	242
C-O	methyl radical, [CH3] + CC(=S)OCC([O])=O	376
C-C	CO[C]=O + [CH2]OC(C)=S	378
C-H	[CH2]C(=S)OCC(=O)OC + hydrogen atom, [H]	383
C-C	COC(=O)CO[C]=S + methyl radical, [CH3]	385
C-H	COC(=O)[CH]OC(C)=S + hydrogen atom, [H]	390
C-O	COC(=O)C[O] + C[C]=S	405
C-H	[CH2]OC(=O)COC(C)=S + hydrogen atom, [H]	418
C-O	methoxy radical, C[O] + CC(=S)OC[C]=O	420